# Calculated tautomers (gas phase, 298.15 K, from a machine-learned potential, ±0.5 kcal/mol)

| tautomer A | tautomer B | ΔH (A to B) (kcal/mol) | ΔG (A to B) (kcal/mol) |
| --- | --- | --- | --- |
| C=Cc1ccc(=S)[nH]n1 | C=Cc1ccc(S)nn1 | 5.4 | 4.9 |
| CC=C1C=CC(=S)N=N1 | C=Cc1ccc(S)nn1 | -19.8 | -19.8 |
| C=C(O)Oc1ccc(CO)cc1OC | COc1cc(CO)ccc1OC(C)=O | -25.2 | -25.7 |
| CC(=O)NCC(=C(O)O)C(F)F | CC(=O)NCC(C(=O)O)C(F)F | -12.8 | -12.7 |
| CC(O)=NCC(=C(O)O)C(F)F | CC(=O)NCC(C(=O)O)C(F)F | -30.4 | -29.8 |
| CC(O)=NCC(C(=O)O)C(F)F | CC(=O)NCC(C(=O)O)C(F)F | -13.7 | -13.5 |
| C=C(O)NCC(=C(O)O)C(F)F | CC(=O)NCC(C(=O)O)C(F)F | -43.5 | -43.6 |
| C=CC(N=C(C)O)OCC=CS(C)(=O)=O | C=CC(NC(C)=O)OCC=CS(C)(=O)=O | -13.0 | -13.7 |
| C=CC(NC(=C)O)OCC=CS(C)(=O)=O | C=CC(NC(C)=O)OCC=CS(C)(=O)=O | -23.7 | -25.7 |
| OC(C=CCS)=CC1CC1 | O=C(C=CCS)CC1CC1 | -7.4 | -7.6 |
| OC1=C(C(F)F)C(CF)N1 | O=C1NC(CF)C1C(F)F | -28.7 | -28.8 |
| OC1=NC(CF)C1C(F)F | O=C1NC(CF)C1C(F)F | -15.5 | -15.9 |